**Reaction energies, calculated (gas phase, 298.15 K, ±3 kJ/mol)**

| reaction | type | ΔH (kJ/mol) | Gibbs energy of reaction (kJ/mol) | log10 K |
| --- | --- | --- | --- | --- |
| methoxycarbonylbenzene (COC(=O)c1ccccc1) + chlorine (ClCl) = O=C(OCCl)c1ccccc1 + hydrogen chloride (Cl) | chlorination of a saturated carbon | -112 | -111 | 19.4 |
| methoxycarbonylbenzene (COC(=O)c1ccccc1) + water (O) = methanol (CO) + benzoic acid (O=C(O)c1ccccc1) | hydrolysis of the C(=O)-O bond | 21 | 16 | -2.7 |
| methoxycarbonylbenzene (COC(=O)c1ccccc1) + nitric acid (O[N+](=O)[O-]) = COC(=O)c1cccc([N+](=O)[O-])c1 + water (O) | nitration of the aromatic ring with nitric acid | -124 | -118 | 20.7 |
| methoxycarbonylbenzene (COC(=O)c1ccccc1) + methane (C) = methyl formate (COC=O) + toluene (Cc1ccccc1) | exchange of groups with methane | 42 | 30 | -5.2 |
| OCCc1ncns1 = O=CCc1ncns1 + hydrogen ([H][H]) | loss of hydrogen from the alcohol | 89 | 48 | -8.5 |
| OCCc1ncns1 + methane (C) = CCc1ncns1 + methanol (CO) | exchange of groups with methane | 32 | 21 | -3.6 |
| OCCc1ncns1 + chlorine (ClCl) = OC(Cl)Cc1ncns1 + hydrogen chloride (Cl) | chlorination of a saturated carbon | -143 | -139 | 24.4 |